## Acidities (computed, gas phase, 298.15 K, machine-learned potential, ±2 kJ/mol)

### CC(=O)NC(N)C(=O)OCCl

ion formed	atom	deprotonation enthalpy (kJ/mol)
CC(=O)[N-]C(N)C(=O)OCCl	N	1452.9
CC(=O)N[C-](N)C(=O)OCCl	C	1473.9
[CH2-]C(=O)NC(N)C(=O)OCCl	C	1512.6
CC(=O)NC([NH-])C(=O)OCCl	N	1541.7

### Nc1cnc(O)[nH]1

ion formed	atom	deprotonation enthalpy (kJ/mol)
Nc1cnc(O)[n-]1	N	1451.5
Nc1cnc([O-])[nH]1	O	1453.7
[NH-]c1cnc(O)[nH]1	N	1547.6

### NCCC(=O)Nc1cccc(O)c1

ion formed	atom	deprotonation enthalpy (kJ/mol)
NCCC(=O)Nc1cccc([O-])c1	O	1435.6
NCCC(=O)[N-]c1cccc(O)c1	N	1454.5
NC[CH-]C(=O)Nc1cccc(O)c1	C	1527.1

### CS(=O)(=O)c1nnnn1C(=O)c1cnnnc1

ion formed	atom	deprotonation enthalpy (kJ/mol)
[CH2-]S(=O)(=O)c1nnnn1C(=O)c1cnnnc1	C	1396.2

### FC1CNSC1

ion formed	atom	deprotonation enthalpy (kJ/mol)
FC1C[N-]SC1	N	1561.0

### CSc1cc(OC(C)=O)cc(C2CC2)c1

ion formed	atom	deprotonation enthalpy (kJ/mol)
[CH2-]C(=O)Oc1cc(SC)cc(C2CC2)c1	C	1505.1

### O=CC1CN(Cc2ccccc2)CCO1

ion formed	atom	deprotonation enthalpy (kJ/mol)
O=C[C-]1CN(Cc2ccccc2)CCO1	C	1511.7